Computed bonds broken and formed (gas phase, 298.15 K, bond dissociation enthalpies in kJ/mol, from a machine-learned potential, ±2 kJ/mol)

CC(=O)N1CCC(CN)C1 + bromine (BrBr) → CC(=O)Br + NCC1CCN(Br)C1
Broken: C-N in CC(=O)N1CCC(CN)C1 381.8, Br-Br in bromine (BrBr) 192.5
Formed: C-Br in CC(=O)Br 290.0, N-Br in NCC1CCN(Br)C1 191.6
ΔH = 574.3 - 481.6 = 92.7 kJ/mol

CC(=O)N1CCC(Cc2ccccc2)C1 + hydrogen bromide (Br) → bromomethane (CBr) + O=CN1CCC(Cc2ccccc2)C1
Broken: C-C in CC(=O)N1CCC(Cc2ccccc2)C1 368.1, Br-H in hydrogen bromide (Br) 364.7
Formed: C-Br in bromomethane (CBr) 293.5, C-H in O=CN1CCC(Cc2ccccc2)C1 393.2
ΔH = 732.8 - 686.7 = 46.1 kJ/mol